**Bonds broken and formed (calculated, gas phase, 298.15 K, bond dissociation enthalpies in kJ/mol, from a machine-learned potential, ±2 kJ/mol)**

COCc1cc(=O)cco1 + OO (hydrogen peroxide) -> COC(O)c1cc(=O)cco1 + O (water): ΔH -293 kJ/mol
  broken: C-H in COCc1cc(=O)cco1 350, O-O in OO (hydrogen peroxide) 210
  formed: C-O in COC(O)c1cc(=O)cco1 357, H-O in O (water) 496